## Geometry (calculated, gas phase, Å, at the energy minimum)

38
C12H22N2O2
C -1.051 -0.432 2.628
H 1.644 -0.839 2.820
H 3.037 1.628 -0.156
H 2.205 -0.093 0.648
H 0.698 2.161 -2.026
C 1.179 0.075 -1.798
C -0.100 -0.373 -1.043
H -1.442 -2.726 0.052
N -1.113 -0.191 1.194
H 2.106 3.117 -0.344
H -1.887 -0.697 0.788
H 2.018 -0.549 -1.478
C -1.164 0.668 -1.287
C -1.650 -2.475 -0.989
H 1.007 -0.161 -2.850
C 1.272 0.305 1.058
H -1.137 1.590 -0.716
C 1.551 1.556 -1.716
C 0.120 -0.524 0.490
C -0.488 -1.739 -1.643
O -2.898 1.606 -2.270
N -2.058 0.477 -2.172
C 1.342 0.184 2.575
O 1.170 1.678 0.705
H -2.034 -0.225 3.050
H -1.838 -3.411 -1.514
H 0.405 -2.369 -1.596
H -0.280 1.516 3.052
H 2.347 1.754 -2.439
C 2.037 2.030 -0.358
H 0.413 -1.575 0.671
H -3.525 1.336 -2.945
H -2.564 -1.884 -1.033
H 2.123 0.853 2.939
C 0.002 0.478 3.231
H -0.798 -1.480 2.862
H -0.716 -1.591 -2.699
H 0.065 0.323 4.309
SMILES: CC[C@]1(/C=N/O)CCCO[C@H]2CCCN[C@H]21

38
C12H22N2O2
H 2.163 -1.807 2.470
H -0.901 2.048 -1.573
C 0.467 1.095 1.507
H 3.306 1.970 -1.254
C 2.417 2.064 -0.631
H 0.722 2.139 1.682
H -2.962 -2.118 -0.253
C -1.922 -1.439 -2.038
H 2.746 2.179 0.400
O -1.634 4.030 -0.550
H 1.905 2.983 -0.914
H -1.057 -3.635 0.495
C -0.715 -0.302 -0.283
C -0.932 -2.807 -0.201
H 0.479 -1.457 2.880
C -0.451 -1.577 0.560
C 1.511 0.851 -0.817
N -0.778 -0.580 -1.715
H -1.027 -1.487 1.490
H 1.768 0.560 3.122
H -0.145 -3.096 -0.902
H 1.242 0.782 -1.872
C 1.576 0.227 2.099
H -1.783 4.727 0.092
H 0.076 -1.045 -1.996
C 0.203 0.922 0.001
C -0.580 2.096 -0.534
N -0.881 3.096 0.192
H 2.042 -0.066 -0.562
O 0.906 -1.804 0.899
C -2.215 -2.494 -0.956
H -2.634 -3.393 -1.407
C 1.276 -1.258 2.153
H -1.705 -1.926 -2.989
H -1.726 0.018 -0.003
H 2.503 0.378 1.547
H -2.797 -0.805 -2.193
H -0.468 0.932 2.051
SMILES: CC[C@]1(/C=N/O)CCCO[C@@H]2CCCN[C@@H]21

29
C9H17O2P
C 0.090 -0.479 1.186
C 0.125 -0.657 -0.333
H 1.428 -4.211 -0.509
H -0.788 4.427 2.817
C -0.727 1.714 -0.588
O -0.976 3.501 2.623
H 1.254 -1.894 -2.713
C 0.288 -2.380 -2.562
H -0.469 -1.857 -3.143
H -1.489 2.338 -1.056
H 0.866 -1.083 1.659
H -0.857 0.171 -2.078
H -1.766 1.555 1.294
H 0.239 2.081 -0.941
P -0.183 -2.426 -0.786
H -1.913 -0.081 -0.700
C 1.355 -3.191 -0.131
H 0.213 1.080 2.678
H 2.246 -2.639 -0.435
H 1.122 -0.378 -0.698
C 0.273 0.979 1.594
H 1.322 -3.245 0.956
H -0.871 -0.842 1.565
O -0.113 4.176 0.672
C -0.583 3.297 1.346
H 1.264 1.324 1.286
C -0.913 0.255 -0.992
C -0.784 1.866 0.925
H 0.346 -3.401 -2.937
SMILES: CP(C)[C@@H]1CC[C@@H](C(=O)O)CC1

37
C12H22N2O
N 0.215 -1.522 2.038
C -0.134 -0.513 2.992
H 1.469 1.469 -0.082
H -1.070 3.039 1.885
C 0.430 -2.262 -1.651
C 1.263 0.405 -0.205
C -0.702 2.488 1.019
H 2.635 0.439 -1.833
H 1.994 -1.609 -2.970
C 1.650 0.011 -1.630
C -0.366 -1.338 0.704
N -1.097 0.345 -0.938
H 1.925 -0.093 0.509
H -0.234 2.069 -1.718
H 0.458 -0.644 3.893
H -1.701 0.704 1.578
H 0.530 -3.247 -2.112
H -2.644 2.474 0.096
H -2.020 0.007 -0.684
H -1.913 1.818 -2.149
H 1.125 -2.812 0.279
H -0.502 -3.331 -0.029
H 0.304 2.856 0.811
H -1.449 -1.472 0.821
C -1.202 1.753 -1.325
H 2.522 -1.932 -1.333
H 0.958 0.471 -2.335
C -1.610 2.689 -0.190
H -0.416 -1.765 -2.123
C -0.192 0.115 0.198
O 0.099 0.814 2.541
C 0.177 -2.488 -0.163
H -1.581 3.725 -0.530
C -0.662 1.017 1.367
H 1.222 -1.582 1.957
C 1.714 -1.483 -1.921
H -1.198 -0.615 3.231
SMILES: C1CC[C@H]2NCO[C@H]3CCCN[C@]23CC1

37
C12H22N2O
C 2.014 0.208 -2.087
O -0.455 -1.072 2.462
H -2.945 0.420 0.924
C 2.212 -0.543 -0.765
C 0.559 -2.017 2.184
H -1.294 -1.230 -1.343
H 1.967 1.287 -1.906
C -2.208 0.289 1.717
C -1.582 1.632 2.069
C 0.791 -0.171 -2.912
H -2.728 -0.139 2.574
H 1.992 -0.707 1.741
H -1.448 2.339 0.045
C -1.145 -0.708 1.280
H 0.110 -2.909 1.729
H -1.263 0.399 -3.158
N 1.563 -1.514 1.301
C -1.070 -0.181 -1.128
H 0.644 -1.995 -0.478
H 0.862 1.543 -0.163
H 2.915 0.058 -2.683
N 0.268 1.169 0.564
H -0.922 1.514 2.928
C -0.218 -0.150 0.162
C -0.494 0.457 -2.385
H 0.946 0.170 -3.937
H 1.000 -2.279 3.141
H -1.626 -1.610 0.872
H -2.357 2.354 2.329
C -0.772 2.140 0.891
H 2.852 -1.409 -0.937
H -0.282 3.081 1.142
H 2.774 0.103 -0.087
H -0.321 1.525 -2.215
H 0.684 -1.259 -2.961
C 1.008 -1.087 0.016
H -2.031 0.294 -0.929
SMILES: C1CC[C@H]2NCO[C@H]3CCCN[C@@]23CC1

19
C6H10ClNO
C -0.504 -0.066 0.937
O 0.289 -1.084 -2.445
H -1.112 -2.702 -0.252
H 1.327 0.234 2.038
H -2.284 -1.452 -0.659
Cl -0.172 3.010 0.180
H 1.021 1.254 -1.599
H -1.485 0.411 0.883
C 0.497 0.833 1.658
C 1.027 1.723 0.543
H -0.612 -1.033 1.423
N 0.091 -0.198 -0.389
C -0.280 -1.065 -1.365
C -1.417 -1.998 -1.027
H 0.060 1.394 2.478
H -1.681 -2.547 -1.924
C 1.151 0.771 -0.635
H 1.954 2.232 0.783
H 2.131 0.286 -0.626
SMILES: CC(=O)N1CC[C@H](Cl)C1